Calculated conformers of CC(C)[C@H]1CS[C@@H]2[C@H]1CCCN2C(F)F (gas phase, atoms numbered as in the SMILES, hydrogens last, from a machine-learned potential, ±0.4 kJ/mol):

conformer: shape | ΔE (kJ/mol)
- 1: C1-C2-C4-C5 58°; C11-N12-C13-F14 -55°; S6 on C7 axial; C4 on C8 equatorial; C13 on N12 equatorial | 0.00
- 2: C1-C2-C4-C5 59°; C11-N12-C13-F14 166°; S6 on C7 axial; C4 on C8 equatorial; C13 on N12 equatorial | 1.98
- 3: C1-C2-C4-C5 -180°; C11-N12-C13-F14 81°; S6 on C7 axial; C4 on C8 equatorial; C13 on N12 axial | 6.14
- 4: C1-C2-C4-C5 -37°; C11-N12-C13-F14 -55°; S6 on C7 axial; C4 on C8 equatorial; C13 on N12 equatorial | 13.65
- 5: C1-C2-C4-C5 -36°; C11-N12-C13-F14 166°; S6 on C7 axial; C4 on C8 equatorial; C13 on N12 equatorial | 15.73